Computed conformers (isolated molecules, atoms numbered as in the SMILES, hydrogens last, ±0.1 kcal/mol)

C=CCCO[C@H]1Cc2n[nH]nc2[C@H]2OCC[C@@]12B(OC)OC=C:

{"conformer": "1", "shape": "C1-C2-C3-C4 -113°; C2-C3-C4-O5 -58°; C3-C4-O5-C6 170°; C4-O5-C6-C7 85°; C16-C17-B18-O19 1°", "delta_e_kcal_per_mol": 0.00}
{"conformer": "2", "shape": "C1-C2-C3-C4 -122°; C2-C3-C4-O5 66°; C3-C4-O5-C6 180°; C4-O5-C6-C7 74°; C16-C17-B18-O19 2°", "delta_e_kcal_per_mol": 1.00}
{"conformer": "3", "shape": "C1-C2-C3-C4 1°; C2-C3-C4-O5 -179°; C3-C4-O5-C6 174°; C4-O5-C6-C7 73°; C16-C17-B18-O19 -176°", "delta_e_kcal_per_mol": 1.42}
{"conformer": "4", "shape": "C1-C2-C3-C4 3°; C2-C3-C4-O5 -63°; C3-C4-O5-C6 -68°; C4-O5-C6-C7 107°; C16-C17-B18-O19 26°", "delta_e_kcal_per_mol": 1.60}
{"conformer": "5", "shape": "C1-C2-C3-C4 116°; C2-C3-C4-O5 -176°; C3-C4-O5-C6 -71°; C4-O5-C6-C7 102°; C16-C17-B18-O19 -4°", "delta_e_kcal_per_mol": 2.16}

C=CCCO[C@H]1Cc2n[nH]nc2[C@@H]2OCC[C@]21B(OC)OC=C:

{"conformer": "1", "shape": "C1-C2-C3-C4 121°; C2-C3-C4-O5 65°; C3-C4-O5-C6 -173°; C4-O5-C6-C7 83°; C16-C17-B18-O19 -112°", "delta_e_kcal_per_mol": 0.00}
{"conformer": "2", "shape": "C1-C2-C3-C4 -126°; C2-C3-C4-O5 62°; C3-C4-O5-C6 83°; C4-O5-C6-C7 82°; C16-C17-B18-O19 137°", "delta_e_kcal_per_mol": 0.82}
{"conformer": "3", "shape": "C1-C2-C3-C4 -115°; C2-C3-C4-O5 -177°; C3-C4-O5-C6 84°; C4-O5-C6-C7 86°; C16-C17-B18-O19 -114°", "delta_e_kcal_per_mol": 0.98}
{"conformer": "4", "shape": "C1-C2-C3-C4 114°; C2-C3-C4-O5 175°; C3-C4-O5-C6 84°; C4-O5-C6-C7 86°; C16-C17-B18-O19 68°", "delta_e_kcal_per_mol": 1.15}
{"conformer": "5", "shape": "C1-C2-C3-C4 -118°; C2-C3-C4-O5 -63°; C3-C4-O5-C6 115°; C4-O5-C6-C7 75°; C16-C17-B18-O19 -34°", "delta_e_kcal_per_mol": 1.39}

C=CCCO[C@H]1Cc2n[nH]nc2[C@@H]2OCC[C@@]21B(OC)OC=C:

{"conformer": "1", "shape": "C1-C2-C3-C4 116°; C2-C3-C4-O5 176°; C3-C4-O5-C6 85°; C4-O5-C6-C7 84°; C16-C17-B18-O19 111°", "delta_e_kcal_per_mol": 0.00}
{"conformer": "2", "shape": "C1-C2-C3-C4 -122°; C2-C3-C4-O5 60°; C3-C4-O5-C6 167°; C4-O5-C6-C7 74°; C16-C17-B18-O19 115°", "delta_e_kcal_per_mol": 2.57}
{"conformer": "3", "shape": "C1-C2-C3-C4 -115°; C2-C3-C4-O5 -175°; C3-C4-O5-C6 -179°; C4-O5-C6-C7 81°; C16-C17-B18-O19 -65°", "delta_e_kcal_per_mol": 3.06}
{"conformer": "4", "shape": "C1-C2-C3-C4 115°; C2-C3-C4-O5 176°; C3-C4-O5-C6 87°; C4-O5-C6-C7 82°; C16-C17-B18-O19 -61°", "delta_e_kcal_per_mol": 3.33}
{"conformer": "5", "shape": "C1-C2-C3-C4 114°; C2-C3-C4-O5 -177°; C3-C4-O5-C6 -70°; C4-O5-C6-C7 103°; C16-C17-B18-O19 110°", "delta_e_kcal_per_mol": 4.81}